Computed tautomers (gas phase, 298.15 K, ±1.2 to 3 kJ/mol):

tautomer A: tautomer B | ΔH (A to B) (kJ/mol) | ΔG (A to B) (kJ/mol) | B at equilibrium (%)
O=C1C=CC=C([N+](=O)[O-])C1: O=[N+]([O-])c1cccc(O)c1 | -77.9 | -75.1 | >99
O=C1C=CC(Cc2ccccc2)=C(Br)C1: Oc1ccc(Cc2ccccc2)c(Br)c1 | -66.8 | -65.0 | >99
CS(=O)(=O)C=C(O)CC=CCc1ccccc1: CS(=O)(=O)CC(=O)C=CCCc1ccccc1 | -26.9 | -28.0 | >99
CS(=O)(=O)C=C(O)C=CCCc1ccccc1: CS(=O)(=O)CC(=O)C=CCCc1ccccc1 | -16.7 | -17.9 | >99
CS(=O)(=O)CC(O)=CC=CCc1ccccc1: CS(=O)(=O)CC(=O)C=CCCc1ccccc1 | -34.0 | -35.4 | >99
CS(=O)(=O)CC(=O)CC=CCc1ccccc1: CS(=O)(=O)CC(=O)C=CCCc1ccccc1 | -13.8 | -12.0 | >99
CC(=O)CC(C)(C)C: C=C(O)CC(C)(C)C | 48.3 | 51.5 | <1
CC(O)=CC(C)(C)C: C=C(O)CC(C)(C)C | -3.0 | -1.3 | 63
NCN=C(O)NB(O)O: NCNC(=O)NB(O)O | -49.9 | -54.2 | >99
NCNC(O)=NB(O)O: NCNC(=O)NB(O)O | -77.7 | -77.4 | >99
CC(O)C(=O)Br: CC(=O)C(O)Br | 5.7 | 5.8 | 9
CC(O)=C(O)Br: CC(=O)C(O)Br | -58.6 | -59.6 | >99
C=C(O)C(O)Br: CC(=O)C(O)Br | -57.8 | -61.5 | >99
C=C(O)c1cnc(C(C)C)cn1: CC(=O)c1cnc(C(C)C)cn1 | -34.8 | -38.3 | >99
CC(=O)C1=CNC(=C(C)C)C=N1: CC(=O)c1cnc(C(C)C)cn1 | -71.9 | -68.9 | >99
CC(=O)C1C=NC(=C(C)C)C=N1: CC(=O)c1cnc(C(C)C)cn1 | -103.3 | -102.5 | >99
C=C(O)C1=CNC(=C(C)C)C=N1: CC(=O)c1cnc(C(C)C)cn1 | -127.8 | -127.1 | >99
C=C1C=Cc2ccc(Cl)cc2N1: Cc1ccc2ccc(Cl)cc2n1 | -63.2 | -65.2 | >99